Bonds broken and formed, calculated (gas phase, 298.15 K, bond dissociation enthalpies in kcal/mol, ±0.5 kcal/mol)

CSCC#CCBr + ClCl -> CSCC#CCl + ClCBr: ΔH -9.1 kcal/mol
  broken: C-C in CSCC#CCBr 122.2, Cl-Cl in ClCl 57.8
  formed: C-Cl in CSCC#CCl 109.6, C-Cl in ClCBr 79.5

C=C(COC)C1CO1 + O -> C=C(CO)C1CO1 + CO: ΔH 4.1 kcal/mol
  broken: C-O in C=C(COC)C1CO1 71.4, O-H in O 118.6
  formed: C-O in C=C(CO)C1CO1 81.2, O-H in CO 104.7

CCC=CCC#N + BrBr -> CBr + N#CCC=CCBr: ΔH -4.7 kcal/mol
  broken: C-C in CCC=CCC#N 75.7, Br-Br in BrBr 46.0
  formed: C-Br in CBr 70.2, C-Br in N#CCC=CCBr 56.2